Computed electron affinities of radicals (gas phase, 298.15 K, from a machine-learned potential, ±2 kJ/mol)

radical	anion	electron affinity (kJ/mol)
CO[CH]C(=O)NCF	CO[CH-]C(=O)NCF	138
COCC(=O)[N]CF	COCC(=O)[N-]CF	309
[O]CC(COC(F)(F)F)C(F)(F)F	[O-]CC(COC(F)(F)F)C(F)(F)F	265
CSCC([O])CC(C)=O	CSCC([O-])CC(C)=O	256
CSCC(O)[CH]C(C)=O	CSCC(O)[CH-]C(C)=O	227
[CH2]C(=O)CC(O)CSC	[CH2-]C(=O)CC(O)CSC	240